Heats of reaction (calculated, isolated molecules, 298.15 K, ±0.03 eV):

reaction: type | heat of reaction (eV) | Gibbs energy of reaction (eV)
- CS(=O)(=O)C1CN(F)CCO1 + chlorine, ClCl ⇌ CS(=O)(=O)C1OCCN(F)C1Cl + hydrogen chloride, Cl: chlorination of a saturated carbon | -1.065 | -1.022
- CS(=O)(=O)C1CN(F)CCO1 + chlorine, ClCl ⇌ CS(=O)(=O)C1CN(F)C(Cl)CO1 + hydrogen chloride, Cl: chlorination of a saturated carbon | -1.234 | -1.202
- CS(=O)(=O)C1CN(O)CCO1 + chlorine, ClCl ⇌ CS(=O)(=O)C1OCCN(O)C1Cl + hydrogen chloride, Cl: chlorination of a saturated carbon | -1.298 | -1.258
- CS(=O)(=O)C1CN(S(C)(=O)=O)CCO1 + chlorine, ClCl ⇌ CS(=O)(=O)C1CN(S(C)(=O)=O)C(Cl)CO1 + hydrogen chloride, Cl: chlorination of a saturated carbon | -1.345 | -1.307
- CS(=O)(=O)C1CN(S(C)(=O)=O)CCO1 + chlorine, ClCl ⇌ CS(=O)(=O)C1CN(S(C)(=O)=O)CC(Cl)O1 + hydrogen chloride, Cl: chlorination of a saturated carbon | -1.306 | -1.271
- CS(=O)(=O)C1CN([N+](=O)[O-])CCO1 + chlorine, ClCl ⇌ O=[N+]([O-])N1CCOC(S(=O)(=O)CCl)C1 + hydrogen chloride, Cl: chlorination of a saturated carbon | -0.989 | -0.953
- CS(=O)(=O)C1CN([N+](=O)[O-])CCO1 + chlorine, ClCl ⇌ CS(=O)(=O)C1OCCN([N+](=O)[O-])C1Cl + hydrogen chloride, Cl: chlorination of a saturated carbon | -1.254 | -1.212
- CS(=O)(=O)C1CNCCO1 + chlorine, ClCl ⇌ CS(=O)(=O)C1OCCNC1Cl + hydrogen chloride, Cl: chlorination of a saturated carbon | -1.318 | -1.286
- CS(=O)(=O)C1CNCCO1 + chlorine, ClCl ⇌ O=S(=O)(CCl)C1CNCCO1 + hydrogen chloride, Cl: chlorination of a saturated carbon | -1.004 | -0.973
- CS(=O)(=O)N1CCOC(Br)C1 + chlorine, ClCl ⇌ CS(=O)(=O)N1CCOC(Cl)(Br)C1 + hydrogen chloride, Cl: chlorination of a saturated carbon | -1.231 | -1.186
- CS(=O)(=O)N1CCOC(Br)C1 + chlorine, ClCl ⇌ CS(=O)(=O)N1CC(Br)OCC1Cl + hydrogen chloride, Cl: chlorination of a saturated carbon | -1.462 | -1.420
- CS(=O)(=O)N1CCOC(Br)C1 ⇌ CS(=O)(=O)N1C=COCC1 + hydrogen bromide, Br: loss of hydrogen bromide | 0.513 | 0.030
- CS(=O)(=O)N1CCOC(Br)C1 + hydrogen chloride, Cl ⇌ CS(=O)(=O)N1CCOC(Cl)C1 + hydrogen bromide, Br: exchange of bromine for chlorine | -0.006 | -0.005
- CS(=O)(=O)N1CCOC(C(=O)O)C1 + chlorine, ClCl ⇌ CS(=O)(=O)N1CC(C(=O)O)OCC1Cl + hydrogen chloride, Cl: chlorination of a saturated carbon | -1.346 | -1.326
- CS(=O)(=O)N1CCOC(C(=O)O)C1 + methanol, CO ⇌ COC(=O)C1CN(S(C)(=O)=O)CCO1 + water, O: esterification with methanol | -0.239 | -0.186
- CS(=O)(=O)N1CCOC(C(=O)O)C1 ⇌ CS(=O)(=O)N1CCOCC1 + carbon dioxide, O=C=O: loss of carbon dioxide | -0.367 | -0.845
- CS(=O)(=O)N1CCOC(C(=O)O)C1 + chlorine, ClCl ⇌ CS(=O)(=O)N1CCOC(C(=O)O)C1Cl + hydrogen chloride, Cl: chlorination of a saturated carbon | -1.357 | -1.327
- CS(=O)(=O)N1CCOC(C(F)(F)F)C1 + chlorine, ClCl ⇌ CS(=O)(=O)N1CC(Cl)OC(C(F)(F)F)C1 + hydrogen chloride, Cl: chlorination of a saturated carbon | -1.319 | -1.295
- CS(=O)(=O)N1CCOC(C(F)(F)F)C1 + methane, C ⇌ CC1CN(S(C)(=O)=O)CCO1 + fluoroform, FC(F)F: exchange of groups with methane | 0.123 | 0.041
- CS(=O)(=O)N1CCOC(C(F)(F)F)C1 + chlorine, ClCl ⇌ CS(=O)(=O)N1CC(C(F)(F)F)OCC1Cl + hydrogen chloride, Cl: chlorination of a saturated carbon | -1.367 | -1.333